# Geometry (calculated, gas phase, Å, at the energy minimum)

30
C12H15NO2
H 0.2752 -3.4369 -3.4866
H -2.5926 0.9479 -0.8940
H -0.9920 0.6517 -3.5929
C -0.7938 -0.2535 -3.0320
H -0.8563 -1.4514 0.1342
H 1.0102 -0.9702 4.5307
O 0.8736 -0.9030 1.9912
H -1.2295 1.8618 -1.5298
H -0.2716 0.2639 4.5172
C -0.7270 -1.4319 -0.9397
H 1.4098 0.7682 4.6180
C -0.9923 -0.2633 -1.6518
H 1.8119 0.4065 -0.2848
H 1.6566 1.9457 2.1564
H -0.0315 2.0629 2.6618
C 0.7718 0.0801 2.6873
H 2.0514 2.1611 -0.1150
C 0.7400 0.0232 4.1878
C -1.5058 0.9764 -0.9549
C 0.6745 1.4744 2.0780
O -1.7949 0.9442 1.4179
N 0.2716 1.4577 0.6948
H 0.9067 1.5350 -1.2982
C -0.2719 -2.5686 -1.5996
C -0.3439 -1.3906 -3.6933
H -0.0618 -3.4646 -1.0328
C -1.0306 1.1137 0.4772
C -0.0806 -2.5529 -2.9765
H -0.1951 -1.3668 -4.7637
C 1.3179 1.3792 -0.3071
SMILES: CC(=O)CN(C)C(=O)Cc1ccccc1

26
C11H11NO3
C -0.8626 0.5822 -1.7368
H 2.1350 -0.1479 1.5640
C -1.9607 1.3315 -2.1545
C -1.1868 3.2020 -0.8573
H 2.1795 0.9047 -0.5758
H -1.3039 4.2208 -0.5170
H 0.6334 2.8973 0.2310
C 0.6799 -2.2443 2.2579
H 0.6304 -4.1838 2.8040
C -2.1261 2.6385 -1.7171
H -2.6821 0.8906 -2.8275
O 1.3752 -0.9043 -1.0386
H -0.6565 -1.1961 0.9907
C 0.8560 -1.8941 -0.2893
H -0.7296 -0.4272 -2.0990
H -2.9776 3.2173 -2.0444
O 0.7658 -3.0222 -0.6924
O 1.0419 -1.7753 3.3189
C 1.2615 0.3631 -0.3585
C 0.0723 1.1387 -0.8704
C 0.4265 -1.3392 1.0585
C -0.0957 2.4550 -0.4370
N 0.4042 -3.5524 2.0568
C 1.1494 -0.0058 1.1242
H 0.3507 -3.8957 1.1101
H 0.6198 0.7465 1.6993
SMILES: NC(=O)[C@H]1C[C@H](c2ccccc2)OC1=O